# Computed interaction energies (isolated molecules, molecules kept rigid in the shapes that they have in contact, zero with the same shapes far apart, from a machine-learned potential, ±0.004 eV)

## Brn1cccc1 and CC#N (acetonitrile), Br···C

distance (Å): energy (eV)
3.33: -0.136
3.53: -0.200
3.73: -0.215
3.93: -0.207
4.13: -0.187
4.43: -0.154
4.73: -0.122
5.23: -0.082
5.73: -0.055
6.73: -0.026
7.73: -0.014
9.73: -0.005

## N (ammonia) and CC#N (acetonitrile), N···C

2.84: -0.100
3.04: -0.170
3.24: -0.187
3.44: -0.178
3.64: -0.159
3.94: -0.127
4.24: -0.099
4.74: -0.065
5.24: -0.044
6.24: -0.023
7.24: -0.013
9.24: -0.006

## c1ccncc1 (pyridine) and C=CC=O (acrolein), N···C

2.53: -0.078
2.73: -0.158
2.93: -0.176
3.13: -0.165
3.33: -0.144
3.63: -0.110
3.93: -0.081
4.43: -0.050
4.93: -0.031
5.93: -0.013
6.93: -0.007
8.93: -0.003

## CO[C@@H]1CO1 and Nc1ccccc1 (aniline), O···N

2.60: -0.124
2.80: -0.237
3.00: -0.262
3.20: -0.248
3.40: -0.220
3.70: -0.174
4.00: -0.134
4.50: -0.085
5.00: -0.054
6.00: -0.024
7.00: -0.012
9.00: -0.004

## CS(C)(=O)=O (dimethyl sulfone) and CSSC (dimethyl disulfide), S···S

3.49: -0.133
3.69: -0.226
3.89: -0.248
4.09: -0.236
4.29: -0.210
4.59: -0.167
4.89: -0.129
5.39: -0.084
5.89: -0.056
6.89: -0.027
7.89: -0.016
9.89: -0.007

## CSCC(=O)O and C#C (acetylene), H···C

1.87: -0.100
2.07: -0.195
2.27: -0.216
2.47: -0.204
2.67: -0.179
2.97: -0.136
3.27: -0.100
3.77: -0.058
4.27: -0.034
5.27: -0.012
6.27: -0.005
8.27: -0.001